Conformers (computed, isolated molecules, atoms numbered as in the SMILES, hydrogens last, ±0.1 kcal/mol)

CN[C@@H]1CN(C)CC[C@@H](CO[C@]23CCC[C@H]2CCOC3)N1

conformer	shape	ΔE (kcal/mol)
1	C1-N2-C3-C4 -174°; C8-C9-C10-O11 180°; C9-C10-O11-C12 -165°; C10-O11-C12-C13 -177°; O11 on C12 equatorial; C13 on C12 axial; C15 on C16 equatorial; hydrogen bond N21-H···O11 2.26 Å	0.00
2	C1-N2-C3-C4 -179°; C8-C9-C10-O11 -70°; C9-C10-O11-C12 167°; C10-O11-C12-C13 172°; O11 on C12 axial; C13 on C12 equatorial; C15 on C16 axial	2.95
3	C1-N2-C3-C4 -53°; C8-C9-C10-O11 66°; C9-C10-O11-C12 178°; C10-O11-C12-C13 -61°; O11 on C12 axial; C13 on C12 equatorial; C15 on C16 axial	3.15
4	C1-N2-C3-C4 -174°; C8-C9-C10-O11 174°; C9-C10-O11-C12 113°; C10-O11-C12-C13 174°; hydrogen bond N21-H···O11 2.24 Å	4.21
5	C1-N2-C3-C4 56°; C8-C9-C10-O11 -64°; C9-C10-O11-C12 -177°; C10-O11-C12-C13 -58°; O11 on C12 equatorial; C13 on C12 axial; C15 on C16 equatorial	4.27

CN[C@@H]1CN(C)CC[C@H](CO[C@@]23CCC[C@@H]2CCOC3)N1

conformer	shape	ΔE (kcal/mol)
1	C1-N2-C3-C4 -177°; C8-C9-C10-O11 -177°; C9-C10-O11-C12 -175°; C10-O11-C12-C13 -172°; O11 on C12 axial; C13 on C12 equatorial; C15 on C16 axial; hydrogen bond N21-H···O11 2.18 Å	0.00
2	C1-N2-C3-C4 -66°; C8-C9-C10-O11 51°; C9-C10-O11-C12 103°; C10-O11-C12-C13 71°; O11 on C12 axial; C13 on C12 equatorial; C15 on C16 axial	1.09
3	C1-N2-C3-C4 -178°; C8-C9-C10-O11 -170°; C9-C10-O11-C12 -95°; C10-O11-C12-C13 173°; O11 on C12 axial; C13 on C12 equatorial; C15 on C16 axial; hydrogen bond N21-H···O11 2.19 Å	1.50
4	C1-N2-C3-C4 -66°; C8-C9-C10-O11 152°; C9-C10-O11-C12 119°; C10-O11-C12-C13 56°; O11 on C12 axial; C13 on C12 equatorial; C15 on C16 axial; hydrogen bond N2-H···O19 2.25 Å	1.56
5	C1-N2-C3-C4 -172°; C8-C9-C10-O11 -58°; C9-C10-O11-C12 -91°; C10-O11-C12-C13 104°; O11 on C12 axial; C13 on C12 equatorial; C15 on C16 axial	1.90

N[C@@H]1CCC[C@H](N)O1

conformer	shape	ΔE (kcal/mol)
1	H9-N1-C2-C3 61°; C5-C6-N7-H19 -179°; N1 on C2 equatorial; N7 on C6 equatorial	0.00
2	H9-N1-C2-C3 -59°; C5-C6-N7-H19 -61°; N1 on C2 equatorial; N7 on C6 equatorial	3.45
3	H9-N1-C2-C3 177°; C5-C6-N7-H19 65°; N1 on C2 equatorial; N7 on C6 equatorial	4.01
4	H9-N1-C2-C3 59°; C5-C6-N7-H19 -60°	5.94
5	H9-N1-C2-C3 -178°; C5-C6-N7-H19 178°; N1 on C2 equatorial; N7 on C6 equatorial	7.30

C#C/C(=C/C=C)C(=O)c1ccc(C(F)(F)F)cc1

conformer	shape	ΔE (kcal/mol)
1	C3-C4-C5-C6 -179°; C2-C3-C7-O8 136°; C3-C7-C9-C10 162°; C11-C12-C13-F14 154°	0.00
2	C3-C4-C5-C6 -179°; C2-C3-C7-O8 136°; C3-C7-C9-C10 -22°; C11-C12-C13-F14 25°	0.01
3	C3-C4-C5-C6 180°; C2-C3-C7-O8 -136°; C3-C7-C9-C10 -159°; C11-C12-C13-F14 -124°	0.03

C#C/C(=C\C=C)C(=O)c1ccc(C(F)(F)F)cc1

conformer	shape	ΔE (kcal/mol)
1	C3-C4-C5-C6 -180°; C2-C3-C7-O8 -153°; C3-C7-C9-C10 31°; C11-C12-C13-F14 93°	0.00
2	C3-C4-C5-C6 -179°; C2-C3-C7-O8 24°; C3-C7-C9-C10 38°; C11-C12-C13-F14 152°	0.98
3	C3-C4-C5-C6 14°; C2-C3-C7-O8 -148°; C3-C7-C9-C10 -153°; C11-C12-C13-F14 160°	3.79
4	C3-C4-C5-C6 1°; C2-C3-C7-O8 148°; C3-C7-C9-C10 153°; C11-C12-C13-F14 -30°	3.81

CC(=O)OCSCCl

conformer	shape	ΔE (kcal/mol)
1	C1-C2-O4-C5 -179°; C2-O4-C5-S6 81°; O4-C5-S6-C7 -104°; C5-S6-C7-Cl8 -68°	0.00
2	C1-C2-O4-C5 -175°; C2-O4-C5-S6 100°; O4-C5-S6-C7 -71°; C5-S6-C7-Cl8 87°	0.46
3	C1-C2-O4-C5 178°; C2-O4-C5-S6 -82°; O4-C5-S6-C7 92°; C5-S6-C7-Cl8 157°	2.25
4	C1-C2-O4-C5 178°; C2-O4-C5-S6 -175°; O4-C5-S6-C7 81°; C5-S6-C7-Cl8 -77°	2.66

15
CC(=O)OCSCCl conformer 1, 0.00 kcal/mol
C 1.98 -0.79 -1.65
C 0.91 -0.11 -0.86
O -0.13 0.32 -1.31
O 1.24 -0.03 0.44
C 0.28 0.58 1.31
S -1.04 -0.52 1.83
C -2.39 0.04 0.79
Cl -2.97 1.68 1.21
H 2.00 -1.84 -1.38
H 1.77 -0.69 -2.71
H 2.95 -0.36 -1.42
H 0.85 0.84 2.19
H -0.15 1.46 0.85
H -3.21 -0.64 0.96
H -2.09 0.07 -0.25

15
CC(=O)OCSCCl conformer 2, 0.46 kcal/mol
C 0.71 1.29 -1.90
C 0.83 0.32 -0.76
O 1.54 0.45 0.20
O 0.01 -0.74 -0.96
C -0.04 -1.69 0.10
S -1.48 -1.49 1.16
C -1.07 0.02 2.02
Cl -1.56 1.51 1.15
H 0.78 0.77 -2.85
H 1.48 2.04 -1.81
H -0.27 1.75 -1.84
H -0.16 -2.67 -0.36
H 0.87 -1.64 0.69
H -0.00 0.09 2.19
H -1.62 0.02 2.96

15
CC(=O)OCSCCl conformer 3, 2.25 kcal/mol
C -0.59 2.54 0.28
C -0.58 1.05 0.20
O -0.62 0.29 1.14
O -0.50 0.63 -1.08
C -0.45 -0.79 -1.27
S 1.18 -1.52 -1.08
C 1.17 -1.96 0.68
Cl 2.36 -3.25 0.92
H -1.27 2.96 -0.46
H -0.87 2.85 1.28
H 0.41 2.91 0.05
H -1.16 -1.28 -0.61
H -0.72 -0.94 -2.31
H 0.19 -2.34 0.97
H 1.45 -1.13 1.31

15
CC(=O)OCSCCl conformer 4, 2.66 kcal/mol
C 1.49 -2.16 0.53
C 0.70 -1.02 1.09
O 0.17 -0.98 2.16
O 0.65 0.00 0.20
C -0.12 1.12 0.65
S -0.25 2.34 -0.65
C -1.56 1.64 -1.63
Cl -1.10 0.26 -2.68
H 1.01 -2.53 -0.37
H 2.49 -1.82 0.26
H 1.55 -2.95 1.28
H 0.37 1.60 1.49
H -1.11 0.79 0.96
H -2.37 1.29 -0.99
H -1.92 2.42 -2.29